Enthalpies of homolysis, calculated (isolated molecules, 298.15 K, machine-learned potential, ±2 kJ/mol):

**C1=NCCO1**

bond: radicals formed; enthalpy of homolysis (kJ/mol)
C-H: [C]1=NCCO1 + hydrogen atom ([H]); 477.9
C-H: [CH]1CN=CO1 + hydrogen atom ([H]); 398.9
C-H: [CH]1COC=N1 + hydrogen atom ([H]); 365.4

**C=CCC(=O)C=CCCN**

C-H: [CH]=CCC(=O)C=CCCN + hydrogen atom ([H]); 465.7
C-H: C=[C]CC(=O)C=CCCN + hydrogen atom ([H]); 454.2
C-H: C=CCC(=O)[C]=CCCN + hydrogen atom ([H]); 452.9
C-H: C=CCC(=O)C=[C]CCN + hydrogen atom ([H]); 445.6
C-C: [CH]=CC(=O)CC=C + [CH2]CN; 426.2
N-H: C=CCC(=O)C=CCC[NH] + hydrogen atom ([H]); 417.2
C-C: C=CC[C]=O + [CH]=CCCN; 403.5
C-C: vinyl radical ([CH]=C) + [CH2]C(=O)C=CCCN; 395.6
C-H: C=CCC(=O)C=CC[CH]N + hydrogen atom ([H]); 385.7
C-N: [CH2]CC=CC(=O)CC=C + amino radical ([NH2]); 361.6
C-H: C=CCC(=O)C=C[CH]CN + hydrogen atom ([H]); 349.7
C-H: C=C[CH]C(=O)C=CCCN + hydrogen atom ([H]); 334.3
C-C: allyl radical ([CH2]C=C) + NCCC=C[C]=O; 284.5
C-C: [CH2]C=CC(=O)CC=C + [CH2]N; 273.3

**C=CC1CCN(C2CC2)CC1**

C-H: [CH]=CC1CCN(C2CC2)CC1 + hydrogen atom ([H]); 465.9
C-H: C=CC1CCN(C2[CH]C2)CC1 + hydrogen atom ([H]); 457.8
C-H: C=[C]C1CCN(C2CC2)CC1 + hydrogen atom ([H]); 451.5
C-H: C=CC1[CH]CN(C2CC2)CC1 + hydrogen atom ([H]); 421.3
C-C: vinyl radical ([CH]=C) + [CH]1CCN(C2CC2)CC1; 419.3
C-H: C=CC1CCN([C]2CC2)CC1 + hydrogen atom ([H]); 416.1
C-H: C=CC1C[CH]N(C2CC2)CC1 + hydrogen atom ([H]); 387.1
C-N: C=CC1CC[N]CC1 + [CH]1CC1; 385.3
C-H: C=C[C]1CCN(C2CC2)CC1 + hydrogen atom ([H]); 351.3

**CS(=O)(=O)CSSCCF**

C-F: [CH2]CSSCS(C)(=O)=O + fluorine atom ([F]); 457.9
C-H: [CH2]S(=O)(=O)CSSCCF + hydrogen atom ([H]); 432.2
C-H: CS(=O)(=O)CSSC[CH]F + hydrogen atom ([H]); 405.1
C-H: CS(=O)(=O)CSS[CH]CF + hydrogen atom ([H]); 396.4
C-H: CS(=O)(=O)[CH]SSCCF + hydrogen atom ([H]); 390.4
C-C: [CH2]SSCS(C)(=O)=O + [CH2]F; 357.2
C-S: methyl radical ([CH3]) + O=[S](=O)CSSCCF; 301.9
S-S: CS(=O)(=O)C[S] + FCC[S]; 274.1
C-S: C[S](=O)=O + [CH2]SSCCF; 266.7
C-S: CS(=O)(=O)CS[S] + [CH2]CF; 253.5
C-S: [CH2]S(C)(=O)=O + FCCS[S]; 250.3

**CCNC12CCCC1OC(OC(F)(F)F)C2**

C-F: CCNC12CCCC1OC(O[C](F)F)C2 + fluorine atom ([F]); 536.5
C-O: CCNC12CCCC1OC([O])C2 + F[C](F)F; 434.0
C-O: CCNC12C[CH]OC1CCC2 + [O]C(F)(F)F; 430.3
C-H: CCNC12CC[CH]C1OC(OC(F)(F)F)C2 + hydrogen atom ([H]); 428.8
C-H: CCNC12[CH]C(OC(F)(F)F)OC1CCC2 + hydrogen atom ([H]); 426.7
C-H: [CH2]CNC12CCCC1OC(OC(F)(F)F)C2 + hydrogen atom ([H]); 426.3
C-H: CCNC12[CH]CCC1OC(OC(F)(F)F)C2 + hydrogen atom ([H]); 421.3
C-H: CCNC12CCCC1O[C](OC(F)(F)F)C2 + hydrogen atom ([H]); 421.0
C-H: CCNC12CCC[C]1OC(OC(F)(F)F)C2 + hydrogen atom ([H]); 418.8
C-H: CCNC12C[CH]CC1OC(OC(F)(F)F)C2 + hydrogen atom ([H]); 417.1
N-H: CC[N]C12CCCC1OC(OC(F)(F)F)C2 + hydrogen atom ([H]); 404.4
C-H: C[CH]NC12CCCC1OC(OC(F)(F)F)C2 + hydrogen atom ([H]); 382.2
C-N: CC[NH] + FC(F)(F)OC1C[C]2CCCC2O1; 360.0
C-N: ethyl radical ([CH2]C) + [NH]C12CCCC1OC(OC(F)(F)F)C2; 346.7
C-C: methyl radical ([CH3]) + [CH2]NC12CCCC1OC(OC(F)(F)F)C2; 344.1

**C=COCc1ccc(Cl)cc1**

C-H: C=COCc1c[c]c(Cl)cc1 + hydrogen atom ([H]); 478.8
C-H: C=COCc1[c]cc(Cl)cc1 + hydrogen atom ([H]); 471.8
C-H: [CH]=COCc1ccc(Cl)cc1 + hydrogen atom ([H]); 471.5
C-H: C=[C]OCc1ccc(Cl)cc1 + hydrogen atom ([H]); 460.1
C-C: [CH2]OC=C + Clc1cc[c]cc1; 422.9
C-O: vinyl radical ([CH]=C) + [O]Cc1ccc(Cl)cc1; 420.5
C-Cl: C=COCc1cc[c]cc1 + chlorine atom ([Cl]); 405.7
C-H: C=CO[CH]c1ccc(Cl)cc1 + hydrogen atom ([H]); 355.0
C-O: C=C[O] + [CH2]c1ccc(Cl)cc1; 218.4

**CC(=O)NCOC(=O)C(O)NC(C)=O**

N-H: CC(=O)[N]COC(=O)C(O)NC(C)=O + hydrogen atom ([H]); 468.3
N-H: CC(=O)[N]C(O)C(=O)OCNC(C)=O + hydrogen atom ([H]); 461.9
O-H: CC(=O)NCOC(=O)C([O])NC(C)=O + hydrogen atom ([H]); 459.5
C-O: CC(=O)NC[O] + CC(=O)NC(O)[C]=O; 429.5
C-H: CC(=O)N[CH]OC(=O)C(O)NC(C)=O + hydrogen atom ([H]); 417.8
C-N: CC([NH])=O + [CH2]OC(=O)C(O)NC(C)=O; 415.5
C-H: [CH2]C(=O)NCOC(=O)C(O)NC(C)=O + hydrogen atom ([H]); 413.7
C-H: [CH2]C(=O)NC(O)C(=O)OCNC(C)=O + hydrogen atom ([H]); 412.7
C-N: acetyl radical (C[C]=O) + CC(=O)NC(O)C(=O)OC[NH]; 410.3
C-N: CC(=O)NCOC(=O)C([NH])O + acetyl radical (C[C]=O); 409.5
C-C: CC(=O)NCOC(=O)C(O)N[C]=O + methyl radical ([CH3]); 378.8
C-C: methyl radical ([CH3]) + CC(=O)NC(O)C(=O)OCN[C]=O; 375.9
C-O: [CH2]NC(C)=O + CC(=O)NC(O)C([O])=O; 370.1
C-C: CC(=O)NCO[C]=O + CC(=O)N[CH]O; 357.7
C-N: CC(=O)NCOC(=O)[CH]O + CC([NH])=O; 349.0
C-O: CC(=O)N[CH]C(=O)OCNC(C)=O + hydroxyl radical ([OH]); 348.8
C-H: CC(=O)NCOC(=O)[C](O)NC(C)=O + hydrogen atom ([H]); 342.1

**CC(=O)CCOC(=O)OCC1CC1**

C-H: CC(=O)CCOC(=O)OCC1[CH]C1 + hydrogen atom ([H]); 455.8
C-H: CC(=O)CCOC(=O)OC[C]1CC1 + hydrogen atom ([H]); 449.7
C-O: CC(=O)CCO[C]=O + [O]CC1CC1; 428.7
C-O: CC(=O)CC[O] + O=[C]OCC1CC1; 428.5
C-C: [CH2]OC(=O)OCCC(C)=O + [CH]1CC1; 415.9
C-H: CC(=O)C[CH]OC(=O)OCC1CC1 + hydrogen atom ([H]); 414.0
C-H: CC(=O)CCOC(=O)O[CH]C1CC1 + hydrogen atom ([H]); 407.4
C-H: [CH2]C(=O)CCOC(=O)OCC1CC1 + hydrogen atom ([H]); 405.5
C-H: CC(=O)[CH]COC(=O)OCC1CC1 + hydrogen atom ([H]); 392.1
C-O: [CH2]CC(C)=O + [O]C(=O)OCC1CC1; 373.3
C-O: CC(=O)CCOC([O])=O + [CH2]C1CC1; 366.8
C-C: methyl radical ([CH3]) + O=[C]CCOC(=O)OCC1CC1; 356.7
C-C: acetyl radical (C[C]=O) + [CH2]COC(=O)OCC1CC1; 353.9
C-C: [CH2]C(C)=O + [CH2]OC(=O)OCC1CC1; 353.1